Computed tautomeric equilibria (isolated molecules, 298.15 K, ±1.9 kJ/mol):

tautomer A	tautomer B	ΔH (A to B) (kJ/mol)	ΔG (A to B) (kJ/mol)
C=CCC(F)OC(=C)O	C=CCC(F)OC(C)=O	-105.4	-107.8
C=C(O)c1ccc(SC)cn1	CSc1ccc(C(C)=O)nc1	-40.1	-41.9
C=CC1(N(C)C)CC(OC)c2nn[nH]c21	C=CC1(N(C)C)CC(OC)c2n[nH]nc21	-19.0	-19.0
C=CC1(N(C)C)CC(OC)c2[nH]nnc21	C=CC1(N(C)C)CC(OC)c2n[nH]nc21	-18.7	-18.0
O=[N+]([O-])c1cccc(NC(O)C=S)c1	O=C(CS)Nc1cccc([N+](=O)[O-])c1	-115.1	-116.4
O=[N+]([O-])c1cccc(N=C(O)CS)c1	O=C(CS)Nc1cccc([N+](=O)[O-])c1	-50.2	-51.4
O=[N+]([O-])c1cccc(NC(O)=CS)c1	O=C(CS)Nc1cccc([N+](=O)[O-])c1	-81.8	-82.3
C#CC(=N)C(O)NCCl	C#CC(N)C(=O)NCCl	-71.2	-72.8
C#CC(N)C(O)=NCCl	C#CC(N)C(=O)NCCl	-60.1	-60.6
C#CC(N)=C(O)NCCl	C#CC(N)C(=O)NCCl	-62.3	-63.5
CCCC(=O)CN=C(C)O	CCCC(=O)CNC(C)=O	-56.5	-63.3
CCC=C(O)CN=C(C)O	CCCC(=O)CNC(C)=O	-100.2	-101.9
CCC=C(O)CNC(C)=O	CCCC(=O)CNC(C)=O	-37.0	-40.2
C=C(O)NCC(O)=CCC	CCCC(=O)CNC(C)=O	-148.6	-153.7
C#Cc1cc(N=C(C)O)cc(C(C)(C)C)c1	C#Cc1cc(NC(C)=O)cc(C(C)(C)C)c1	-44.8	-47.4
C#Cc1cc(NC(=C)O)cc(C(C)(C)C)c1	C#Cc1cc(NC(C)=O)cc(C(C)(C)C)c1	-101.4	-104.0
O=CC1C=CC(=S)N=N1	O=Cc1ccc(S)nn1	-145.8	-144.6
O=Cc1ccc(=S)[nH]n1	O=Cc1ccc(S)nn1	19.5	17.9
OC=C1C=CC(=S)N=N1	O=Cc1ccc(S)nn1	-93.6	-95.5